**Conformers (calculated, isolated molecules, atoms numbered as in the SMILES, hydrogens last, machine-learned potential, ±0.4 kJ/mol)**

**O=C(/C=C/F)CC1CC1**

conformer,shape,ΔE (kJ/mol)
1,O1-C2-C3-C4 2°; O1-C2-C6-C7 -6°; C2-C6-C7-C8 -87°,0.00
2,O1-C2-C3-C4 -1°; O1-C2-C6-C7 114°; C2-C6-C7-C8 92°,1.23
3,O1-C2-C3-C4 180°; O1-C2-C6-C7 5°; C2-C6-C7-C8 158°,1.54
4,O1-C2-C3-C4 -176°; O1-C2-C6-C7 -100°; C2-C6-C7-C8 146°,1.76

**O=C(/C=C\F)CF**

conformer,shape,ΔE (kJ/mol)
1,O1-C2-C3-C4 0°; O1-C2-C6-F7 -179°,0.00
2,O1-C2-C3-C4 154°; O1-C2-C6-F7 137°,1.00
3,O1-C2-C3-C4 0°; O1-C2-C6-F7 0°,8.99

**O=C(/C=C/F)COC(F)(F)F**

conformer,shape,ΔE (kJ/mol)
1,O1-C2-C3-C4 -1°; O1-C2-C6-O7 177°; C2-C6-O7-C8 176°; C6-O7-C8-F9 178°,0.00
2,O1-C2-C3-C4 3°; O1-C2-C6-O7 -163°; C2-C6-O7-C8 90°; C6-O7-C8-F9 -174°,0.66
3,O1-C2-C3-C4 -171°; O1-C2-C6-O7 -139°; C2-C6-O7-C8 180°; C6-O7-C8-F9 -59°,5.83
4,O1-C2-C3-C4 0°; O1-C2-C6-O7 0°; C2-C6-O7-C8 180°; C6-O7-C8-F9 180°,6.30
5,O1-C2-C3-C4 1°; O1-C2-C6-O7 0°; C2-C6-O7-C8 -96°; C6-O7-C8-F9 173°,6.39

**O=C(/C=C\F)COC(F)(F)F**

conformer,shape,ΔE (kJ/mol)
1,O1-C2-C3-C4 -178°; O1-C2-C6-O7 1°; C2-C6-O7-C8 -97°; C6-O7-C8-F9 -67°,0.00
2,O1-C2-C3-C4 180°; O1-C2-C6-O7 0°; C2-C6-O7-C8 180°; C6-O7-C8-F9 60°,0.18
3,O1-C2-C3-C4 -158°; O1-C2-C6-O7 -130°; C2-C6-O7-C8 -173°; C6-O7-C8-F9 61°,2.07
4,O1-C2-C3-C4 -152°; O1-C2-C6-O7 -140°; C2-C6-O7-C8 81°; C6-O7-C8-F9 -176°,2.33
5,O1-C2-C3-C4 2°; O1-C2-C6-O7 -177°; C2-C6-O7-C8 -176°; C6-O7-C8-F9 -59°,3.99